## Vibrations (calculated, isolated molecules, harmonic)

### CO[C@@]12CCCCC[C@@]1(S(C)(=O)=O)CCC2, C12H22O3S

Harmonic vibrations (cm^-1): 64, 96, 108, 115, 152, 164, 182, 209, 229, 246, 254, 277, 285, 304, 322, 338, 365, 372, 375, 406, 441, 465, 508, 520, 531, 598, 670, 692, 725, 761, 782, 794, 811, 820, 896, 897, 921, 934, 967, 971, 975, 1028, 1042, 1047, 1059, 1085, 1104, 1117, 1121, 1150, 1162, 1174, 1179, 1186, 1202, 1240, 1242, 1253, 1268, 1282, 1304, 1318, 1326, 1342, 1347, 1349, 1352, 1364, 1382, 1391, 1398, 1404, 1412, 1460, 1462, 1472, 1480, 1483, 1487, 1490, 1496, 1501, 1504, 1510, 1516, 1524, 3009, 3026, 3033, 3040, 3049, 3053, 3065, 3068, 3070, 3073, 3075, 3081, 3081, 3091, 3102, 3108, 3111, 3122, 3129, 3136, 3167, 3187
Zero-point energy: 881.9 kJ/mol
Entropy at 298.15 K (vibrations below 60 cm^-1 counted as 60): 514.5 J/(mol K)
Rotational constants (GHz): 0.691, 0.531, 0.413

### CO[C@@]12CCCCC[C@@]13CCSC[C@@H]3CC2, C14H24OS

Harmonic vibrations (cm^-1): 50, 102, 124, 161, 176, 190, 210, 226, 254, 275, 298, 311, 318, 343, 368, 390, 405, 431, 450, 478, 499, 525, 546, 596, 618, 648, 684, 763, 770, 807, 833, 842, 850, 876, 887, 915, 951, 958, 973, 983, 1006, 1014, 1038, 1046, 1063, 1075, 1097, 1111, 1122, 1134, 1139, 1148, 1172, 1176, 1178, 1187, 1214, 1230, 1234, 1244, 1262, 1266, 1288, 1295, 1308, 1322, 1323, 1332, 1347, 1364, 1368, 1375, 1387, 1393, 1397, 1406, 1408, 1474, 1476, 1482, 1484, 1489, 1493, 1498, 1501, 1505, 1513, 1514, 1517, 1528, 3006, 3011, 3011, 3033, 3034, 3037, 3045, 3047, 3052, 3055, 3056, 3060, 3063, 3065, 3077, 3078, 3083, 3088, 3091, 3100, 3103, 3108, 3124, 3125
Zero-point energy: 954.5 kJ/mol
Entropy at 298.15 K (vibrations below 60 cm^-1 counted as 60): 493.3 J/(mol K)
Rotational constants (GHz): 0.687, 0.423, 0.351

### CO[C@@]12CCCCC[C@]13CCSC[C@@H]3CC2, C14H24OS

Harmonic vibrations (cm^-1): 56, 81, 111, 140, 166, 170, 194, 223, 250, 281, 285, 314, 323, 346, 364, 373, 400, 424, 433, 444, 505, 535, 568, 618, 652, 687, 702, 738, 770, 788, 800, 810, 832, 862, 887, 920, 926, 957, 964, 1005, 1012, 1024, 1045, 1056, 1064, 1069, 1090, 1106, 1125, 1126, 1148, 1158, 1174, 1182, 1190, 1214, 1225, 1240, 1249, 1262, 1268, 1281, 1290, 1303, 1308, 1315, 1325, 1334, 1349, 1369, 1373, 1381, 1387, 1394, 1399, 1402, 1410, 1466, 1473, 1475, 1479, 1484, 1487, 1492, 1499, 1504, 1506, 1511, 1517, 1525, 3000, 3014, 3018, 3032, 3033, 3034, 3037, 3047, 3048, 3050, 3053, 3057, 3058, 3061, 3065, 3081, 3087, 3089, 3092, 3094, 3095, 3106, 3113, 3124
Zero-point energy: 953.8 kJ/mol
Entropy at 298.15 K (vibrations below 60 cm^-1 counted as 60): 499.3 J/(mol K)
Rotational constants (GHz): 0.812, 0.408, 0.340

### CO[C@@]12CCCCC[C@]13CCSC[C@H]3CC2, C14H24OS

Harmonic vibrations (cm^-1): 82, 115, 139, 160, 181, 190, 224, 243, 278, 290, 313, 324, 344, 360, 373, 402, 407, 443, 453, 471, 529, 534, 542, 616, 644, 655, 680, 738, 771, 782, 798, 834, 864, 891, 904, 910, 930, 946, 964, 968, 1004, 1025, 1032, 1046, 1068, 1087, 1101, 1105, 1115, 1134, 1142, 1152, 1154, 1179, 1183, 1188, 1215, 1223, 1240, 1244, 1257, 1275, 1281, 1289, 1307, 1316, 1326, 1334, 1340, 1362, 1371, 1384, 1389, 1392, 1399, 1406, 1426, 1472, 1478, 1485, 1487, 1492, 1494, 1497, 1501, 1506, 1514, 1518, 1521, 1527, 2998, 3004, 3014, 3024, 3034, 3038, 3045, 3050, 3052, 3058, 3059, 3059, 3062, 3063, 3067, 3086, 3103, 3108, 3111, 3113, 3116, 3116, 3121, 3123
Zero-point energy: 956.4 kJ/mol
Entropy at 298.15 K (vibrations below 60 cm^-1 counted as 60): 483.8 J/(mol K)
Rotational constants (GHz): 0.803, 0.422, 0.342

### CO[C@@]12CCCCC[C@@H]1CCC2, C11H20O

Harmonic vibrations (cm^-1): 47, 124, 153, 189, 196, 248, 266, 283, 310, 334, 372, 402, 426, 450, 500, 514, 568, 615, 692, 792, 831, 857, 864, 870, 884, 923, 940, 976, 985, 1003, 1027, 1034, 1051, 1085, 1109, 1119, 1133, 1148, 1157, 1182, 1188, 1214, 1226, 1235, 1243, 1260, 1283, 1300, 1311, 1328, 1337, 1346, 1353, 1376, 1385, 1388, 1397, 1401, 1403, 1470, 1480, 1487, 1489, 1492, 1493, 1501, 1504, 1508, 1512, 1523, 3008, 3009, 3010, 3017, 3021, 3027, 3030, 3036, 3046, 3056, 3059, 3061, 3065, 3066, 3071, 3076, 3095, 3103, 3111, 3128
Zero-point energy: 778.7 kJ/mol
Entropy at 298.15 K (vibrations below 60 cm^-1 counted as 60): 430.4 J/(mol K)
Rotational constants (GHz): 1.266, 0.893, 0.628

### CO[C@@]12CCCCCN(/C=N/c3cnco3)[C@@]1(C(C)=O)CCC2, C17H25N3O3

Harmonic vibrations (cm^-1): 29, 38, 60, 75, 76, 87, 120, 132, 151, 157, 171, 184, 195, 213, 218, 241, 268, 282, 301, 330, 332, 351, 369, 379, 388, 418, 431, 440, 462, 492, 532, 558, 591, 594, 618, 648, 652, 687, 710, 735, 767, 800, 808, 810, 812, 819, 838, 880, 913, 924, 936, 953, 968, 977, 989, 994, 1013, 1020, 1032, 1045, 1068, 1083, 1101, 1112, 1113, 1116, 1127, 1135, 1146, 1176, 1179, 1186, 1205, 1220, 1228, 1230, 1246, 1251, 1259, 1269, 1278, 1294, 1311, 1322, 1336, 1341, 1346, 1354, 1375, 1383, 1391, 1400, 1406, 1410, 1418, 1447, 1471, 1477, 1483, 1486, 1487, 1494, 1500, 1506, 1510, 1515, 1520, 1521, 1530, 1558, 1651, 1682, 1761, 3015, 3019, 3025, 3034, 3049, 3055, 3060, 3066, 3068, 3068, 3072, 3086, 3094, 3103, 3105, 3119, 3119, 3120, 3132, 3150, 3153, 3169, 3193, 3277, 3281
Zero-point energy: 1083.0 kJ/mol
Entropy at 298.15 K (vibrations below 60 cm^-1 counted as 60): 629.1 J/(mol K)
Rotational constants (GHz): 0.485, 0.182, 0.160